Bonds broken and formed (calculated, gas phase, 298.15 K, bond dissociation enthalpies in kcal/mol, ±0.6 kcal/mol)

CCCCCCC(N)=O + ClCl (chlorine) -> CCCCCCCl + NC(=O)Cl; broken C-C in CCCCCCC(N)=O 87.0, Cl-Cl in ClCl (chlorine) 57.8; formed C-Cl in CCCCCCCl 85.1, C-Cl in NC(=O)Cl 84.4; ΔH 144.8 - 169.5 = -24.7 kcal/mol

CC(C)(C)c1ccc(-c2ccccc2)nn1 + Br (hydrogen bromide) -> CC(C)(C)c1ccc(Br)nn1 + c1ccccc1 (benzene); broken C-C in CC(C)(C)c1ccc(-c2ccccc2)nn1 115.8, Br-H in Br (hydrogen bromide) 87.2; formed C-Br in CC(C)(C)c1ccc(Br)nn1 78.0, C-H in c1ccccc1 (benzene) 112.6; ΔH 203.0 - 190.6 = 12.4 kcal/mol